Calculated conformers (isolated molecules, atoms numbered as in the SMILES, hydrogens last, ±0.4 kJ/mol)

**c1cc([C@@H]2CO2)cc([C@@H]2CO2)c1**

conformer: shape, ΔE (kJ/mol)
1: C2-C3-C4-C5 -132°; C7-C8-C9-C10 45°, 0.0
2: C2-C3-C4-C5 -131°; C7-C8-C9-C10 -128°, 0.5
3: C2-C3-C4-C5 49°; C7-C8-C9-C10 -130°, 1.0

**c1cc([C@@H]2CO2)cc([C@H]2CO2)c1**

1: C2-C3-C4-C5 -130°; C7-C8-C9-C10 128°, 0.0
2: C2-C3-C4-C5 49°; C7-C8-C9-C10 130°, 0.9
3: C2-C3-C4-C5 -131°; C7-C8-C9-C10 -49°, 1.9

**OB(O)N1CCCCCC1**

1: H11-O1-B2-O3 176°; O1-B2-O3-H12 -2°; O1-B2-N4-C5 -2°, 0.0
2: H11-O1-B2-O3 -1°; O1-B2-O3-H12 -2°; O1-B2-N4-C5 0°, 5.8
3: H11-O1-B2-O3 3°; O1-B2-O3-H12 1°; O1-B2-N4-C5 -177°, 12.7

**Cc1n[nH]c(F)c1N(C)C(=O)c1ccccc1CO**

1: C5-C7-N8-C9 75°; C7-N8-C10-O11 -163°; N8-C10-C12-C13 50°; C16-C17-C18-O19 99°; C17-C18-O19-H33 66°; hydrogen bond O19-H···O11 1.95 Å, 0.0
2: C5-C7-N8-C9 107°; C7-N8-C10-O11 162°; N8-C10-C12-C13 -51°; C16-C17-C18-O19 -99°; C17-C18-O19-H33 -65°; hydrogen bond O19-H···O11 1.96 Å, 0.1
3: C5-C7-N8-C9 -68°; C7-N8-C10-O11 166°; N8-C10-C12-C13 -49°; C16-C17-C18-O19 141°; C17-C18-O19-H33 82°; hydrogen bond O19-H···O11 1.99 Å, 7.0

**COc1ccc(CC(=S)CCO)cc1**

1: C1-O2-C3-C4 179°; C5-C6-C7-C8 -72°; C6-C7-C8-S9 111°; C7-C8-C10-C11 111°; C8-C10-C11-O12 75°, 0.0
2: C1-O2-C3-C4 0°; C5-C6-C7-C8 67°; C6-C7-C8-S9 -111°; C7-C8-C10-C11 95°; C8-C10-C11-O12 73°, 2.3
3: C1-O2-C3-C4 0°; C5-C6-C7-C8 -111°; C6-C7-C8-S9 -110°; C7-C8-C10-C11 95°; C8-C10-C11-O12 73°, 2.3
4: C1-O2-C3-C4 -1°; C5-C6-C7-C8 104°; C6-C7-C8-S9 120°; C7-C8-C10-C11 -89°; C8-C10-C11-O12 65°, 3.0